Calculated reaction energies (isolated molecules, 298.15 K, ±0.7 kcal/mol)

reaction	reaction enthalpy (kcal/mol)	ΔG (kcal/mol)
COC1CCCC1c1ccccc1 + chlorine (ClCl) = COC1CCC(Cl)C1c1ccccc1 + hydrogen chloride (Cl)	-31.4	-30.7
COC1CCCC1c1ccccc1 + chlorine (ClCl) = COC1(Cl)CCCC1c1ccccc1 + hydrogen chloride (Cl)	-34.0	-33.5
CC(=O)NC1CCCC1c1ccccc1 + methane (C) = ethane (CC) + O=CNC1CCCC1c1ccccc1	9.1	8.9
CC(=O)NC1CCCC1c1ccccc1 + nitric acid (O[N+](=O)[O-]) = CC(=O)NC1CCCC1c1ccccc1[N+](=O)[O-] + water (O)	-29.3	-27.7
CC(=O)NC1COC(C=O)C1 + hydrogen cyanide (C#N) = CC(=O)NC1COC(C(O)C#N)C1	-15.2	-3.4
CC(=O)NC1COC(C=O)C1 + hydroxylamine (NO) = CC(=O)NC1COC(C=NO)C1 + water (O)	-11.6	-10.5
C#Cc1cccc(C(=O)NCS)c1 + nitric acid (O[N+](=O)[O-]) = C#Cc1cc(C(=O)NCS)ccc1[N+](=O)[O-] + water (O)	-24.2	-22.7
C#Cc1cccc(C(=O)NCS)c1 + hydrogen ([H][H]) = C=Cc1cccc(C(=O)NCS)c1	-41.0	-32.3
CC(C)c1ccc(Br)[nH]1 + chlorine (ClCl) = CC(C)c1cc(Cl)c(Br)[nH]1 + hydrogen chloride (Cl)	-26.3	-25.8
CC(C)c1ccc(Br)[nH]1 + chlorine (ClCl) = CC(CCl)c1ccc(Br)[nH]1 + hydrogen chloride (Cl)	-29.5	-28.4
CC(=O)OCC=CC1CCC1 + chlorine (ClCl) = O=C(CCl)OCC=CC1CCC1 + hydrogen chloride (Cl)	-23.1	-22.1
CC(=O)OCC=CC1CCC1 + methane (C) = CC=CC1CCC1 + methyl acetate (COC(C)=O)	4.1	1.6